**(AgCl)16 clusters by shape (machine-learned potential, ±0.017 eV), computed**

| shape | neighbours per atom | length × width × height (Å) | energy above the lowest of the shapes tried (eV) |
| --- | --- | --- | --- |
| irregular | 3.1 | 11.1 × 8.0 × 6.2 | 0.00 |
| hollow cage | 3.0 | 8.7 × 8.0 × 8.0 | 1.00 |
| block of 2 × 4 × 4 atoms | 4.0 | 8.3 × 8.3 × 3.2 | 0.89 |

Lowest (Å):
Cl (-2.72, -1.09, 5.23); Ag (-0.94, -2.44, 3.27); Ag (-2.92, -0.03, 3.04); Cl (-2.48, -2.20, 1.43); Ag (-0.63, 0.05, 4.90); Cl (0.95, -2.35, 4.75); Cl (-3.04, 2.02, 1.74); Cl (1.13, 1.47, 4.12); Ag (-0.74, 2.10, 2.60); Ag (0.03, -2.45, 0.52); Ag (-2.20, 1.50, -0.65); Cl (-0.02, 0.05, -0.42); Ag (2.10, -1.34, 2.85); Cl (1.97, -3.77, 1.42); Ag (2.14, 1.75, 1.40); Cl (3.55, -0.18, 1.20); Cl (0.85, 3.77, 1.22); Cl (-2.07, 4.06, -1.27); Ag (0.32, 3.19, -1.21); Ag (-2.33, -1.84, -1.40); Ag (-1.79, 3.06, -3.36); Cl (-3.74, 0.02, -2.13); Ag (2.85, -2.76, -0.52); Cl (-0.80, -3.72, -1.69); Ag (2.52, 0.29, -1.24); Cl (3.42, -1.73, -2.58); Cl (2.24, 2.44, -2.60); Cl (-1.47, 2.09, -5.45); Ag (0.66, 1.36, -4.11); Ag (-1.96, -0.07, -3.81); Ag (0.94, -2.26, -2.68); Cl (0.09, -1.04, -4.75)

**(MgO)6 clusters by shape (±0.017 eV)**

| shape | neighbours per atom | length × width × height (Å) | energy above the lowest (eV) |
| --- | --- | --- | --- |
| six-sided drum | 3.0 | 3.9 × 3.4 × 2.1 | 0.00 |
| block of 2 × 2 × 3 atoms | 3.3 | 3.9 × 2.3 × 2.2 | 0.29 |
| flat ring | 2.0 | 7.0 × 6.6 × 0.0 | 4.35 |
| flat sheet | 2.7 | 9.3 × 2.2 × 0.0 | 3.30 |

Lowest (Å):
atom,x,y,z
O,-1.026,-1.867,-0.536
Mg,0.950,-1.748,-0.494
Mg,-0.937,-1.301,1.269
O,1.039,-1.385,1.362
Mg,-0.923,-0.441,-1.778
O,1.054,-0.468,-1.885
O,-1.040,0.488,1.882
O,-1.026,1.405,-1.366
Mg,-0.937,1.768,0.491
Mg,0.936,0.460,1.775
Mg,0.950,1.321,-1.272
O,1.039,1.886,0.533

**(SrO)18 clusters by shape (machine-learned potential, ±1.7 kJ/mol)**

| shape | neighbours per atom | length × width × height (Å) | energy above the lowest of the shapes tried (kJ/mol) |
| --- | --- | --- | --- |
| stack of 6 rings of 6 atoms | 3.7 | 12.2 × 4.9 × 4.3 | 183 |
| stack of 3 rings of 12 atoms | 3.3 | 9.3 × 9.3 × 4.8 | 770 |
| hollow cage | 3.0 | 10.2 × 6.8 × 6.4 | 587 |
| block of 2 × 3 × 6 atoms | 4.0 | 12.3 × 5.0 × 2.7 | 82 |
| block of 3 × 3 × 4 atoms | 4.2 | 7.5 × 5.2 × 5.1 | 0 |

Lowest (Å):
atom,x,y,z
Sr,0.297,0.291,0.355
O,0.239,0.230,2.642
Sr,0.185,0.175,5.260
O,0.336,0.324,7.518
O,0.219,2.661,0.305
Sr,0.093,2.662,2.818
O,0.162,2.662,5.240
Sr,0.173,2.663,7.778
Sr,0.286,5.033,0.353
O,0.228,5.094,2.639
Sr,0.173,5.150,5.259
O,0.325,5.003,7.516
O,2.668,0.223,0.303
Sr,2.671,0.090,2.817
O,2.674,0.162,5.239
Sr,2.676,0.171,7.775
Sr,2.662,2.666,0.253
O,2.665,2.667,2.731
Sr,2.668,2.668,5.309
O,2.670,2.669,7.788
O,2.657,5.110,0.302
Sr,2.659,5.243,2.815
O,2.662,5.174,5.237
Sr,2.664,5.167,7.773
Sr,5.039,0.301,0.350
O,5.102,0.241,2.637
Sr,5.163,0.186,5.256
O,5.015,0.335,7.514
O,5.106,2.672,0.300
Sr,5.237,2.673,2.813
O,5.174,2.674,5.236
Sr,5.167,2.675,7.773
Sr,5.028,5.043,0.348
O,5.091,5.105,2.635
Sr,5.151,5.162,5.254
O,5.004,5.014,7.512